**Calculated proton affinities (gas phase, 298.15 K, machine-learned potential, ±2 kJ/mol)**

**N#Cc1cc2cccc(Cl)c2[nH]1**

ion formed,atom,proton affinity (kJ/mol)
[NH+]#Cc1cc2cccc(Cl)c2[nH]1,N,807.5

**NC(=O)CCC(=O)NCO**

ion formed,atom,proton affinity (kJ/mol)
NC(=[OH+])CCC(=O)NCO,O,941.7
NC(=O)CCC(=[OH+])NCO,O,939.7

**C=CC=C(C(=O)P(C)C)c1ccc([N+](=O)[O-])cc1**

ion formed,atom,proton affinity (kJ/mol)
C=CC=C(C(=O)[PH+](C)C)c1ccc([N+](=O)[O-])cc1,P,919.7
C=CC=C(C(=[OH+])P(C)C)c1ccc([N+](=O)[O-])cc1,O,876.9